# Calculated enthalpies of isomers (gas phase, 298.15 K)

## C6H9N3O (±1.9 kJ/mol)

isomer	ΔH relative to the lowest isomer listed (kJ/mol)
N#C[C@@H]1CCN(N)C(=O)C1	0
CN(C)[C@@H]1C(=O)N[C@H]1C#N	60

## C6H7NO2 (±0.8 kJ/mol)

isomer	ΔH relative to the lowest isomer listed (kJ/mol)
C=CCC(=O)/N=C\C=O	10
C=CCC(=O)/N=C/C=O	0

## C12H13F (±1 kJ/mol)

isomer	ΔH relative to the lowest isomer listed (kJ/mol)
Fc1ccc([C@H]2[C@@H]3CCC[C@@H]32)cc1	0
Fc1ccc([C@@H]2[C@@H]3CCC[C@@H]32)cc1	7

## C3H6ClNO2 (±1.4 kJ/mol)

isomer	ΔH relative to the lowest isomer listed (kJ/mol)
N[C@@](O)(Cl)CC=O	51
O=C(CO)NCCl	34
N[C@@H](CCl)C(=O)O	1
CC(=O)N[C@@H](O)Cl	0
C[C@@H](NCl)C(=O)O	101
C[C@@H](CCl)[N+](=O)[O-]	295